Computed tautomers (gas phase, 298.15 K, from a machine-learned potential, ±0.02 eV)

| tautomer A | tautomer B | ΔH (A to B) (eV) | ΔG (A to B) (eV) | B at equilibrium (%) |
| --- | --- | --- | --- | --- |
| CCc1nccc(O)n1 | CC=C1N=CCC(O)=N1 | 0.997 | 0.981 | <1 |
| CCc1nccc(O)n1 | CC=C1N=CC=C(O)N1 | 1.266 | 1.232 | <1 |
| CCc1nccc(O)n1 | CC=C1NC=CC(=O)N1 | 0.597 | 0.547 | <1 |
| CCc1nccc(O)n1 | CCC1=NC(=O)CC=N1 | 0.981 | 0.951 | <1 |
| CCc1nccc(S(C)(=O)=O)n1 | CC=C1N=CC=C(S(C)(=O)=O)N1 | 0.977 | 0.954 | <1 |
| CCc1nccc(S(C)(=O)=O)n1 | CC=C1N=C(S(C)(=O)=O)C=CN1 | 0.898 | 0.867 | <1 |
| CN(C)c1ccnc(C(N)=O)n1 | CN(C)c1ccnc(C(=N)O)n1 | 0.466 | 0.491 | <1 |
| CN(C)c1nccc(N)n1 | CN(C)c1nccc(=N)[nH]1 | 0.633 | 0.644 | <1 |
| CN(C)c1nccc(N)n1 | CN(C)c1nc(=N)cc[nH]1 | 0.892 | 0.902 | <1 |
| CN(C)c1nccc(O)n1 | CN(C)c1nccc(=O)[nH]1 | 0.075 | 0.072 | 6 |
| CN(C)c1nccc(O)n1 | CN(C)c1nc(=O)cc[nH]1 | 0.464 | 0.450 | <1 |
| CN(C)c1nccc(S)n1 | CN(C)c1nc(=S)cc[nH]1 | 0.550 | 0.558 | <1 |
| CN(C)c1nccc(S)n1 | CN(C)c1nccc(=S)[nH]1 | 0.101 | 0.121 | <1 |
| COC(=O)c1ccnc(OC(C)=O)n1 | C=C(O)Oc1nccc(C(=O)OC)n1 | 0.934 | 0.978 | <1 |
| COC(=O)c1ccnc(S)n1 | COC(=O)c1cc[nH]c(=S)n1 | 0.330 | 0.332 | <1 |
| COC(=O)c1ccnc(S)n1 | COC(=O)c1ccnc(=S)[nH]1 | 0.229 | 0.233 | <1 |
| COC(=O)c1nccc(C(C)C)n1 | C=C(C)C1=NC(=C(O)OC)NC=C1 | 1.847 | 1.805 | <1 |
| COC(=O)c1nccc(C(C)C)n1 | COC(=O)C1=NC=CC(=C(C)C)N1 | 0.569 | 0.530 | <1 |
| COC(=O)c1nccc(C(C)C)n1 | COC(=O)C1=NC(=C(C)C)C=CN1 | 0.556 | 0.501 | <1 |
| COC(=O)c1nccc(C(C)C)n1 | C=C(C)C1=NC(C(=O)OC)NC=C1 | 1.076 | 1.067 | <1 |
| COC(=O)c1nccc(CC#N)n1 | COC(=O)C1=NC(=CC#N)C=CN1 | 0.243 | 0.244 | <1 |
| COC(=O)c1nccc(CC#N)n1 | COC(=O)C1=NC=CC(=CC#N)N1 | 0.188 | 0.198 | <1 |
| COC(=O)c1nccc(N)n1 | COC(=O)c1nccc(=N)[nH]1 | 0.386 | 0.394 | <1 |
| COC(=O)c1nccc(N)n1 | COC(=O)c1nc(=N)cc[nH]1 | 0.544 | 0.539 | <1 |